Computed tautomers (isolated molecules, 298.15 K, machine-learned potential, ±3 kJ/mol)

tautomer A: tautomer B, ΔH (A to B) (kJ/mol), ΔG (A to B) (kJ/mol), B at equilibrium (%)
CC(=O)NN1CCN(OC(C)=O)CC1: CC(=O)ON1CCN(N=C(C)O)CC1, 23.2, 26.9, <1
CC(=O)NN1CCN(OC(C)=O)CC1: C=C(O)ON1CCN(N=C(C)O)CC1, 108.2, 114.6, <1
CC(=O)NN1CCN(OC(C)=O)CC1: C=C(O)ON1CCN(NC(C)=O)CC1, 92.4, 95.9, <1
CC(=O)NN1CCN(OC(C)=O)CC1: C=C(O)NN1CCN(OC(C)=O)CC1, 84.9, 88.9, <1